One bond to hydrogen stretched or pressed, calculated positions (nm) and forces (kJ/mol/nm, ±9). Atoms in the order of the SMILES, hydrogens last

| molecule | bond | relaxed length (nm) | length (nm) | force on H, away from its neighbour (kJ/mol/nm) | energy above the relaxed shape (kJ/mol) |
| --- | --- | --- | --- | --- | --- |
| C[S@](=O)/C=C(\CF)C1CC1 | C6–H15 | 0.1086 | 0.1196 | -2615 | 15.9 |
| CO[C@H](c1ccccc1)c1ccc([N+](=O)[O-])cc1 | C1–H21 | 0.1086 | 0.0955 | 6300 | 36.1 |

C[S@](=O)/C=C(\CF)C1CC1

C1: at (-0.0444, -0.3010, -0.1304); force (16, 10, -39)
S2: at (-0.0329, -0.2407, 0.0383); force (-28, -10, 10)
O3: at (-0.1614, -0.2748, 0.1037); force (2, 7, -1)
C4: at (-0.0437, -0.0689, -0.0052); force (-18, -17, -18)
C5: at (0.0498, 0.0231, 0.0208); force (10, -84, 7)
C6: at (0.1811, -0.0097, 0.0853); force (265, -2253, 574)
F7: at (0.2836, 0.0179, -0.0049); force (-77, -57, 77)
C8: at (0.0319, 0.1671, -0.0107); force (5, -16, 22)
C9: at (-0.1029, 0.2280, -0.0336); force (22, 9, 24)
C10: at (-0.0293, 0.2570, 0.0943); force (-5, 17, -21)
H11: at (0.0434, -0.2688, -0.1863); force (-18, -8, 17)
H12: at (-0.0484, -0.4095, -0.1247); force (2, -1, 5)
H13: at (-0.1359, -0.2624, -0.1750); force (-2, -4, 1)
H14: at (-0.1390, -0.0429, -0.0501); force (14, -5, 7)
H15: at (0.1898, -0.1247, 0.1168); force (-201, 2521, -666)
H16: at (0.1970, 0.0542, 0.1723); force (19, -95, 8)
H17: at (0.1145, 0.2100, -0.0656); force (2, 5, -6)
H18: at (-0.1098, 0.3066, -0.1072); force (-2, 2, 1)
H19: at (-0.1898, 0.1644, -0.0267); force (-9, -7, -6)
H20: at (0.0137, 0.3549, 0.1081); force (-1, -6, 3)
H21: at (-0.0665, 0.2095, 0.1839); force (3, -6, -1)

CO[C@H](c1ccccc1)c1ccc([N+](=O)[O-])cc1

C1: at (-0.0911, -0.3044, -0.1166); force (4459, 1849, 3611)
O2: at (-0.0814, -0.1646, -0.1350); force (77, 78, 57)
C3: at (0.0200, -0.1067, -0.0557); force (-15, -3, -27)
C4: at (-0.0118, -0.1158, 0.0921); force (29, -17, 13)
C5: at (-0.1331, -0.0659, 0.1395); force (-37, 19, -43)
C6: at (-0.1641, -0.0742, 0.2745); force (18, -12, 33)
C7: at (-0.0737, -0.1318, 0.3636); force (-33, 11, 33)
C8: at (0.0474, -0.1812, 0.3170); force (24, -19, 11)
C9: at (0.0779, -0.1736, 0.1812); force (4, 1, -28)
C10: at (0.0375, 0.0371, -0.0991); force (-13, 14, -8)
C11: at (0.1348, 0.1154, -0.0364); force (29, -7, 14)
C12: at (0.1539, 0.2476, -0.0730); force (-5, 13, 3)
C13: at (0.0734, 0.3006, -0.1729); force (30, -11, 32)
N14: at (0.0919, 0.4408, -0.2116); force (15, 25, 0)
O15: at (0.1782, 0.5049, -0.1533); force (-5, -14, -4)
O16: at (0.0200, 0.4854, -0.2997); force (-8, 2, -10)
C17: at (-0.0237, 0.2257, -0.2368); force (-43, -5, -16)
C18: at (-0.0413, 0.0929, -0.1993); force (8, -10, -5)
H19: at (-0.1148, -0.3296, -0.0130); force (72, 18, 47)
H20: at (0.0025, -0.3538, -0.1446); force (48, 33, 79)
H21: at (-0.1613, -0.3350, -0.1736); force (-4633, -1994, -3775)
H22: at (0.1146, -0.1599, -0.0736); force (-15, 7, 2)
H23: at (-0.2029, -0.0212, 0.0698); force (16, -11, 19)
H24: at (-0.2584, -0.0358, 0.3106); force (-4, 4, 0)
H25: at (-0.0980, -0.1381, 0.4688); force (10, 4, -31)
H26: at (0.1177, -0.2264, 0.3856); force (-12, 11, -9)
H27: at (0.1717, -0.2134, 0.1445); force (-13, 4, 7)
H28: at (0.1954, 0.0726, 0.0424); force (-14, 9, -10)
H29: at (0.2284, 0.3095, -0.0257); force (-5, -5, -6)
H30: at (-0.0840, 0.2711, -0.3138); force (7, -4, 6)
H31: at (-0.1161, 0.0322, -0.2478); force (8, 8, 5)